## Computed geometry (gas phase, Å, at the energy minimum)

24
C8H13NO2
C 1.7513 0.9310 1.9048
H -0.1459 -0.4311 -2.3942
H 2.6221 -0.5693 3.1264
H -1.5402 -1.3213 -2.9997
C 0.2382 -2.1335 -0.4405
H -0.0824 0.2956 1.2041
C -1.1122 -0.8510 -2.1102
C 0.5797 1.8021 -0.0241
N 0.6624 0.9599 1.0793
H 1.4884 0.4845 3.9617
C -0.4747 1.7819 -0.8398
C -2.0464 0.2742 -1.6884
H -0.5499 2.4215 -1.7099
H -3.0145 -0.1192 -1.3834
H 1.1405 -1.6082 -0.7264
H 0.3207 -2.8816 0.3354
H -2.2005 0.9722 -2.5167
C -0.9269 -1.8691 -1.0297
O -1.5491 0.9795 -0.5576
C 1.6663 -0.0612 3.0366
H 0.8720 -0.7919 2.8999
H 1.4089 2.4747 -0.1640
O 2.7075 1.6669 1.7501
H -1.8155 -2.4068 -0.7138
SMILES: C=CCCO/C=C\NC(C)=O

24
C10H12O2
H 1.4434 -0.7351 -0.3256
H -3.4955 -2.5114 2.0934
C 0.8123 2.1718 -0.7817
H 0.9712 3.2234 -0.9649
H -2.0009 -2.5225 3.1794
C -2.3054 -1.3155 -0.0749
C 1.9839 1.3432 -0.6561
H -0.6950 -1.4626 1.4235
C -1.7412 -1.6936 1.2595
H -1.8027 -1.8734 -0.8683
H -2.6224 0.4159 -1.3251
H -1.2915 2.4172 -0.7834
C -0.4521 1.7403 -0.6841
H 4.1690 -1.0764 -0.2741
C 4.1586 1.0678 -0.6172
C -2.1471 0.1610 -0.3747
O -0.7515 0.4401 -0.4548
H 5.1666 1.4334 -0.6765
C -2.4487 -2.2709 2.2291
C 2.2052 0.0123 -0.4439
C 3.6232 -0.1615 -0.4194
H -3.3661 -1.5675 -0.1149
O 3.1802 1.9980 -0.7642
H -2.5936 0.7662 0.4189
SMILES: C=CCCO/C=C\c1ccco1